## Tautomeric equilibria (calculated, isolated molecules, 298.15 K, machine-learned potential, ±0.5 kcal/mol)

{"tautomer_a": "CC(=O)NCC(N)(C#N)CC#N", "tautomer_b": "C=C(O)NCC(N)(C#N)CC#N", "delta_h_a_to_b_kcal_per_mol": 26.8, "delta_g_a_to_b_kcal_per_mol": 27.6}
{"tautomer_a": "CC(=O)NCC(N)(C#N)CC#N", "tautomer_b": "CC(O)=NCC(N)(C#N)CC#N", "delta_h_a_to_b_kcal_per_mol": 11.7, "delta_g_a_to_b_kcal_per_mol": 12.1}
{"tautomer_a": "COC(=O)c1cc(OC(C)=O)no1", "tautomer_b": "C=C(O)Oc1cc(C(=O)OC)on1", "delta_h_a_to_b_kcal_per_mol": 23.1, "delta_g_a_to_b_kcal_per_mol": 24.0}